# Conformers (calculated, isolated molecules, atoms numbered as in the SMILES, hydrogens last, ±0.1 kcal/mol)

## NCCO[C@@H]1CS[C@@](CN)(S(N)(=O)=O)C1

conformer  shape                                                                                                                          energy above the lowest (kcal/mol)
1          H16-N1-C2-C3 -176°; N1-C2-C3-O4 -84°; C2-C3-O4-C5 61°; C3-O4-C5-C6 -179°; S7-C8-C9-N10 -60°; hydrogen bond N12-H···N1 2.12 Å   0.00
2          H16-N1-C2-C3 62°; N1-C2-C3-O4 -63°; C2-C3-O4-C5 176°; C3-O4-C5-C6 -165°; S7-C8-C9-N10 45°; hydrogen bond N10-H···O14 2.28 Å    0.60
3          H16-N1-C2-C3 63°; N1-C2-C3-O4 -65°; C2-C3-O4-C5 177°; C3-O4-C5-C6 -77°; S7-C8-C9-N10 -170°; hydrogen bond N10-H···O13 2.18 Å   1.14
4          H16-N1-C2-C3 -54°; N1-C2-C3-O4 61°; C2-C3-O4-C5 -172°; C3-O4-C5-C6 -71°; S7-C8-C9-N10 46°; hydrogen bond N10-H···O13 2.25 Å    1.83
5          H16-N1-C2-C3 -180°; N1-C2-C3-O4 65°; C2-C3-O4-C5 -174°; C3-O4-C5-C6 -162°; S7-C8-C9-N10 47°; hydrogen bond N10-H···O14 2.24 Å  2.38

## NCCO[C@@H]1CS[C@](CN)(S(N)(=O)=O)C1

conformer  shape                                                                                                                          energy above the lowest (kcal/mol)
1          H16-N1-C2-C3 168°; N1-C2-C3-O4 177°; C2-C3-O4-C5 171°; C3-O4-C5-C6 -173°; S7-C8-C9-N10 -53°; hydrogen bond N12-H···N10 2.20 Å  0.00
2          H16-N1-C2-C3 -63°; N1-C2-C3-O4 -62°; C2-C3-O4-C5 -179°; C3-O4-C5-C6 -75°; S7-C8-C9-N10 66°                                     1.59
3          H16-N1-C2-C3 59°; N1-C2-C3-O4 179°; C2-C3-O4-C5 173°; C3-O4-C5-C6 -171°; S7-C8-C9-N10 -45°; hydrogen bond N10-H···O13 2.29 Å   1.64
4          H16-N1-C2-C3 -180°; N1-C2-C3-O4 64°; C2-C3-O4-C5 -171°; C3-O4-C5-C6 -73°; S7-C8-C9-N10 66°                                     1.87
5          H16-N1-C2-C3 75°; N1-C2-C3-O4 -179°; C2-C3-O4-C5 173°; C3-O4-C5-C6 -172°; S7-C8-C9-N10 67°                                     1.93